Relaxed molecules, calculated positions (pm). Atoms in the order of the SMILES, hydrogens last

O=C[C@H](CCCO)c1ccncc1

Angles: O1–C2–C3 124°, C2–C3–C4 113°, C2–C3–C8 107°, C4–C3–C8 112°, C3–C4–C5 113°, C4–C5–C6 112°, C5–C6–O7 108°, C3–C8–C9 122°, C3–C8–C13 121°, C9–C8–C13 117°, C8–C9–C10 119°, C9–C10–N11 124°, C10–N11–C12 117°, N11–C12–C13 124°, C8–C13–C12 119°

atom  x (pm)  y (pm)  z (pm)
O1    -67.4   -214.8  -162.9
C2    24.5    -136.7  -166.0
C3    57.3    -38.3   -55.4
C4    -21.9   -64.5   72.4
C5    21.2    -192.6  142.8
C6    -57.5   -217.2  269.5
O7    -33.6   -108.4  358.1
C8    33.8    100.6   -110.0
C9    134.2   196.8   -110.9
C10   106.1   323.8   -160.0
N11   -13.1   360.2   -207.8
C12   -108.8  267.1   -207.2
C13   -90.8   137.6   -160.2
H14   90.1    -130.7  -254.7
H15   164.5   -48.3   -35.5
H16   -8.7    20.0    139.8
H17   -128.1  -70.3   47.7
H18   7.4     -278.1  76.6
H19   127.3   -186.7  168.4
H20   -164.2  -224.6  245.8
H21   -26.0   -311.3  315.2
H22   -84.5   -122.2  437.9
H23   233.0   173.9   -73.3
H24   183.0   399.9   -161.0
H25   -204.9  297.8   -246.3
H26   -172.8  67.2    -162.7

COc1ccc([C@H]2O[C@@H]2OC(C)=O)cc1

Angles: C1–O2–C3 117°, O2–C3–C4 124°, O2–C3–C15 116°, C4–C3–C15 120°, C3–C4–C5 120°, C4–C5–C6 121°, C5–C6–C7 121°, C5–C6–C14 119°, C7–C6–C14 120°, C6–C7–O8 117°, C6–C7–C9 123°, O8–C7–C9 58°, C7–O8–C9 61°, C7–C9–O8 61°, C7–C9–O10 117°, O8–C9–O10 115°, C9–O10–C11 115°, O10–C11–C12 111°, O10–C11–O13 123°, C12–C11–O13 126°, C6–C14–C15 121°, C3–C15–C14 120°

atom  x (pm)  y (pm)  z (pm)
C1    46.9    -455.7  -248.3
O2    147.0   -358.3  -225.7
C3    106.8   -239.5  -173.7
C4    -25.1   -208.3  -141.4
C5    -55.0   -83.1   -88.3
C6    44.6    11.4    -67.5
C7    14.1    143.8   -8.8
O8    -123.8  188.2   -14.6
C9    -68.0   159.8   110.4
O10   -41.3   270.8   190.9
C11   -141.1  303.6   277.8
C12   -104.7  426.0   355.7
O13   -242.9  240.8   287.5
C14   176.2   -20.7   -101.7
C15   207.4   -144.9  -153.8
H16   -3.1    -483.3  -155.2
H17   -27.1   -420.1  -320.1
H18   98.1    -542.2  -288.9
H19   -104.7  -279.3  -157.2
H20   -157.5  -57.9   -64.9
H21   85.6    223.0   -28.3
H22   -110.5  75.8    163.7
H23   -97.1   510.5   287.4
H24   -7.5    412.6   402.6
H25   -180.8  445.3   430.3
H26   254.7   52.5    -87.4
H27   308.9   -170.8  -180.6

C=C(C)/C=C\C=N\SC

Angles: C1–C2–C3 120°, C1–C2–C4 118°, C3–C2–C4 122°, C2–C4–C5 132°, C4–C5–C6 130°, C5–C6–N7 118°, C6–N7–S8 117°, N7–S8–C9 98°

atom  x (pm)  y (pm)  z (pm)
C1    293.4   -49.1   233.9
C2    191.0   -13.2   154.5
C3    151.9   131.2   142.8
C4    121.2   -118.8  81.7
C5    16.4    -114.8  -3.8
C6    -60.9   -1.7    -50.3
N7    -157.2  -24.5   -133.0
S8    -246.5  108.2   -186.2
C9    -360.8  20.0    -292.0
H10   322.9   -152.6  243.7
H11   348.9   24.4    290.3
H12   49.1    147.1   175.4
H13   216.9   192.6   204.7
H14   159.9   166.2   39.8
H15   161.6   -217.6  100.4
H16   -17.1   -209.0  -45.5
H17   -37.9   98.8    -16.0
H18   -306.9  -31.5   -371.0
H19   -419.1  -50.6   -233.7
H20   -426.8  94.9    -335.4

C#CC/C=C(\C#CC)C1CC1

Angles: C1–C2–C3 179°, C2–C3–C4 112°, C3–C4–C5 125°, C4–C5–C6 122°, C4–C5–C9 123°, C6–C5–C9 116°, C5–C6–C7 178°, C6–C7–C8 179°, C5–C9–C10 121°, C5–C9–C11 119°, C10–C9–C11 60°, C9–C10–C11 60°, C9–C11–C10 60°

atom  x (pm)  y (pm)  z (pm)
C1    -28.9   335.4   260.8
C2    -36.5   217.1   238.9
C3    -42.7   73.6    211.2
C4    64.7    30.7    115.4
C5    43.4    -43.2   5.4
C6    -87.5   -89.9   -29.6
C7    -196.1  -131.8  -62.3
C8    -327.7  -181.5  -100.9
C9    152.6   -82.0   -88.4
C10   276.0   1.7     -103.5
C11   173.5   -1.3    -213.6
H12   -23.1   439.6   280.2
H13   -31.6   19.4    305.5
H14   -140.6  47.8    170.8
H15   165.6   62.2    138.4
H16   -406.3  -118.3  -60.0
H17   -338.3  -183.0  -209.2
H18   -342.9  -282.8  -64.0
H19   165.1   -189.0  -99.7
H20   369.5   -49.6   -119.6
H21   283.3   92.3    -45.5
H22   111.7   86.4    -225.6
H23   197.2   -54.0   -304.7

N#C/C=C/C(=O)OCc1ccccc1

Angles: N1–C2–C3 179°, C2–C3–C4 122°, C3–C4–C5 119°, C4–C5–O6 124°, C4–C5–O7 110°, O6–C5–O7 125°, C5–O7–C8 116°, O7–C8–C9 111°, C8–C9–C10 120°, C8–C9–C14 121°, C10–C9–C14 119°, C9–C10–C11 120°, C10–C11–C12 120°, C11–C12–C13 120°, C12–C13–C14 120°, C9–C14–C13 120°

atom  x (pm)  y (pm)  z (pm)
N1    304.5   73.2    -541.2
C2    217.6   62.2    -465.4
C3    109.4   49.8    -373.1
C4    112.7   -36.7   -271.3
C5    -3.5    -44.6   -179.2
O6    -102.9  23.1    -188.7
O7    17.7    -137.7  -85.6
C8    -87.5   -152.6  13.1
C9    -69.8   -55.4   125.9
C10   17.4    -85.6   230.4
C11   36.4    4.4     334.5
C12   -32.2   125.5   334.8
C13   -119.6  156.0   231.0
C14   -138.3  66.0    126.7
H15   22.8    112.9   -387.7
H16   197.1   -101.4  -252.9
H17   -183.5  -139.5  -36.2
H18   -76.8   -255.0  47.4
H19   70.3    -180.0  230.1
H20   103.9   -19.9   415.2
H21   -17.8   195.5   415.8
H22   -173.2  249.8   231.3
H23   -205.1  89.8    45.1

O=C(O)COC(=O)CCCO

Angles: O1–C2–O3 124°, O1–C2–C4 126°, O3–C2–C4 110°, C2–C4–O5 111°, C4–O5–C6 114°, O5–C6–O7 123°, O5–C6–C8 111°, O7–C6–C8 126°, C6–C8–C9 113°, C8–C9–C10 113°, C9–C10–O11 113°

atom  x (pm)  y (pm)  z (pm)
O1    -148.8  284.1   4.6
C2    -36.5   308.8   37.8
O3    -2.3    409.6   119.9
C4    87.2    234.6   -7.6
O5    52.5    122.1   -85.7
C6    0.2     19.7    -15.0
O7    -8.8    21.8    105.2
C8    -46.1   -90.4   -106.0
C9    -82.7   -217.8  -31.4
C10   38.5    -301.2  6.5
O11   138.7   -226.6  73.5
H12   -84.2   454.3   144.5
H13   146.2   299.9   -71.4
H14   145.7   206.3   79.7
H15   -132.2  -50.1   -159.6
H16   31.6    -107.9  -180.6
H17   -148.1  -279.0  -93.7
H18   -139.3  -191.5  58.2
H19   6.7     -386.6  66.9
H20   86.3    -340.3  -83.4
H21   95.3    -169.9  137.8